Relaxed molecules: calculated positions (Å); atoms in the order of the SMILES, hydrogens last

## C=C[C@@H](CCO)O/C=C/OC(C)=O

Bonds of each atom but hydrogen, with their lengths:
C1: C2 1.332, H14 1.079, H15 1.079
C2: C1 1.332, C3 1.501, H16 1.084
C3: C2 1.501, C4 1.519, O7 1.444, H17 1.091
C4: C3 1.519, C5 1.517, H18 1.091, H19 1.091
C5: C4 1.517, O6 1.419, H20 1.091, H21 1.093
O6: C5 1.419, H22 0.963
O7: C3 1.444, C8 1.349
C8: O7 1.349, C9 1.332, H23 1.081
C9: C8 1.332, O10 1.401, H24 1.074
O10: C9 1.401, C11 1.349
C11: O10 1.349, C12 1.496, O13 1.206
C12: C11 1.496, H25 1.084, H26 1.085, H27 1.090
O13: C11 1.206

Double bonds: C1=C2, C8=C9, C11=O13

Angles: C1–C2–C3 126°, C2–C3–C4 115°, C2–C3–O7 105°, C4–C3–O7 110°, C3–C4–C5 114°, C4–C5–O6 109°, C3–O7–C8 119°, O7–C8–C9 128°, C8–C9–O10 117°, C9–O10–C11 114°, O10–C11–C12 111°, O10–C11–O13 123°, C12–C11–O13 125°

27
C=C[C@@H](CCO)O/C=C/OC(C)=O
C 2.670 0.465 3.364
C 1.891 1.037 2.448
C 1.078 0.322 1.408
C 1.042 -1.188 1.565
C 0.222 -1.910 0.512
O 0.841 -1.753 -0.755
O -0.252 0.871 1.530
C -0.964 1.110 0.409
C -0.581 0.963 -0.858
O -1.512 1.285 -1.854
C -1.751 0.287 -2.729
C -2.683 0.724 -3.815
O -1.251 -0.807 -2.643
H 3.225 1.071 4.064
H 2.779 -0.606 3.441
H 1.809 2.117 2.411
H 1.479 0.579 0.427
H 2.066 -1.561 1.512
H 0.646 -1.428 2.553
H -0.798 -1.523 0.495
H 0.172 -2.971 0.771
H 0.151 -1.636 -1.416
H -1.960 1.465 0.636
H 0.359 0.581 -1.209
H -3.174 -0.145 -4.238
H -3.407 1.439 -3.438
H -2.098 1.212 -4.594

## CC(=O)N[C@@H]1CC(=O)OC1=O

Bonds of each atom but hydrogen, with their lengths:
C1: C2 1.504, H12 1.088, H13 1.087, H14 1.087
C2: C1 1.504, O3 1.218, N4 1.367
O3: C2 1.218
N4: C2 1.367, C5 1.437, H15 1.007
C5: N4 1.437, C6 1.521, C10 1.515, H16 1.095
C6: C5 1.521, C7 1.509, H17 1.084, H18 1.091
C7: C6 1.509, O8 1.184, O9 1.400
O8: C7 1.184
O9: C7 1.400, C10 1.367
C10: C5 1.515, O9 1.367, O11 1.191
O11: C10 1.191

Double bonds: C2=O3, C7=O8, C10=O11

Angles: C1–C2–O3 123°, C1–C2–N4 116°, O3–C2–N4 121°, C2–N4–C5 119°, N4–C5–C6 117°, N4–C5–C10 109°, C6–C5–C10 103°, C5–C6–C7 103°, C6–C7–O8 130°, C6–C7–O9 109°, O8–C7–O9 121°, C7–O9–C10 110°, C5–C10–O9 109°, C5–C10–O11 128°, O9–C10–O11 123°

18
CC(=O)N[C@@H]1CC(=O)OC1=O
C -0.286 -1.597 -2.561
C -0.242 -1.287 -1.090
O -0.628 -2.062 -0.234
N 0.251 -0.058 -0.751
C 0.490 0.232 0.636
C -0.735 0.403 1.521
C -0.341 1.530 2.444
O -0.823 1.886 3.465
O 0.760 2.200 1.897
C 1.181 1.575 0.757
O 1.965 2.059 0.003
H 0.450 -2.370 -2.771
H -0.081 -0.729 -3.182
H -1.268 -1.996 -2.802
H 0.766 0.484 -1.425
H 1.151 -0.520 1.079
H -1.016 -0.483 2.078
H -1.594 0.731 0.934

## C[S@@](=O)[C@H]1COC(=O)[C@H]1[N+](=O)[O-]

Bonds of each atom but hydrogen, with their lengths:
C1: S2 1.797, H13 1.087, H14 1.086, H15 1.087
S2: C1 1.797, O3 1.483, C4 1.852
O3: S2 1.483
C4: S2 1.852, C5 1.525, C9 1.514, H16 1.089
C5: C4 1.525, O6 1.443, H17 1.087, H18 1.089
O6: C5 1.443, C7 1.347
C7: O6 1.347, O8 1.190, C9 1.531
O8: C7 1.190
C9: C4 1.514, C7 1.531, N10 1.488, H19 1.089
N10: C9 1.488, O11 1.221, O12 1.217
O11: N10 1.221
O12: N10 1.217

Double bonds: S2=O3, C7=O8, N10=O11

Angles: C1–S2–O3 105°, C1–S2–C4 101°, O3–S2–C4 101°, S2–C4–C5 111°, S2–C4–C9 121°, C5–C4–C9 100°, C4–C5–O6 106°, C5–O6–C7 111°, O6–C7–O8 125°, O6–C7–C9 108°, O8–C7–C9 128°, C4–C9–C7 103°, C4–C9–N10 118°, C7–C9–N10 111°, C9–N10–O11 117°, C9–N10–O12 117°, O11–N10–O12 126°

19
C[S@@](=O)[C@H]1COC(=O)[C@H]1[N+](=O)[O-]
C 0.930 -0.940 1.630
S 0.422 -1.804 0.138
O -0.624 -2.760 0.576
C -0.603 -0.506 -0.696
C -1.690 0.005 0.244
O -1.160 1.209 0.836
C -0.131 1.689 0.111
O 0.523 2.638 0.406
C 0.013 0.807 -1.132
N 1.422 0.786 -1.610
O 2.232 0.186 -0.921
O 1.663 1.379 -2.645
H 1.440 -1.701 2.216
H 1.613 -0.128 1.397
H 0.053 -0.594 2.171
H -1.024 -1.072 -1.525
H -1.914 -0.706 1.035
H -2.603 0.256 -0.293
H -0.561 1.257 -1.940

## N#Cc1ccc(/C=N/C(=O)CCl)cc1

Bonds of each atom but hydrogen, with their lengths:
N1: C2 1.158
C2: N1 1.158, C3 1.434
C3: C2 1.434, C4 1.394, C14 1.401
C4: C3 1.394, C5 1.387, H15 1.080
C5: C4 1.387, C6 1.394, H16 1.081
C6: C5 1.394, C7 1.465, C13 1.399
C7: C6 1.465, N8 1.275, H17 1.092
N8: C7 1.275, C9 1.406
C9: N8 1.406, O10 1.206, C11 1.510
O10: C9 1.206
C11: C9 1.510, Cl12 1.779, H18 1.086, H19 1.083
Cl12: C11 1.779
C13: C6 1.399, C14 1.382, H20 1.078
C14: C3 1.401, C13 1.382, H21 1.080

Double bonds: C7=N8, C9=O10
Triple bond: N1#C2
Aromatic bonds: C3:C4, C3:C14, C4:C5, C5:C6, C6:C13, C13:C14

Angles: N1–C2–C3 180°, C2–C3–C4 120°, C2–C3–C14 120°, C4–C3–C14 121°, C3–C4–C5 119°, C4–C5–C6 120°, C5–C6–C7 119°, C5–C6–C13 120°, C7–C6–C13 121°, C6–C7–N8 122°, C7–N8–C9 117°, N8–C9–O10 124°, N8–C9–C11 114°, O10–C9–C11 122°, C9–C11–Cl12 110°, C6–C13–C14 120°, C3–C14–C13 120°

21
N#Cc1ccc(/C=N/C(=O)CCl)cc1
N 3.315 4.036 -2.372
C 2.691 3.235 -1.815
C 1.918 2.244 -1.124
C 2.448 1.613 0.000
C 1.694 0.655 0.662
C 0.416 0.328 0.210
C -0.358 -0.684 0.933
N -1.531 -1.026 0.568
C -2.206 -1.953 1.382
O -2.340 -1.824 2.574
C -2.849 -3.085 0.617
Cl -1.630 -3.954 -0.344
C -0.110 0.964 -0.919
C 0.635 1.919 -1.584
H 3.438 1.874 0.344
H 2.097 0.159 1.534
H 0.116 -1.141 1.804
H -3.590 -2.692 -0.073
H -3.298 -3.780 1.316
H -1.098 0.695 -1.257
H 0.241 2.417 -2.457

## C=COCBr

Bonds of each atom but hydrogen, with their lengths:
C1: C2 1.329, H6 1.078, H7 1.078
C2: C1 1.329, O3 1.368, H8 1.079
O3: C2 1.368, C4 1.378
C4: O3 1.378, Br5 1.966, H9 1.080, H10 1.087
Br5: C4 1.966

Double bond: C1=C2

Angles: C1–C2–O3 127°, C2–O3–C4 118°, O3–C4–Br5 113°

10
C=COCBr
C 0.009 -0.926 1.129
C -0.501 0.292 0.977
O -0.412 1.100 -0.123
C 0.349 0.653 -1.181
Br -0.562 -0.715 -2.259
H 0.542 -1.454 0.355
H -0.144 -1.425 2.072
H -1.067 0.791 1.748
H 0.502 1.485 -1.853
H 1.284 0.199 -0.863

## CN(C)C=C=Cc1ccc([N+](=O)[O-])cc1

Bonds of each atom but hydrogen, with their lengths:
C1: N2 1.452, H16 1.097, H17 1.088, H18 1.088
N2: C1 1.452, C3 1.447, C4 1.394
C3: N2 1.447, H19 1.098, H20 1.088, H21 1.087
C4: N2 1.394, C5 1.317, H22 1.084
C5: C4 1.317, C6 1.315
C6: C5 1.315, C7 1.471, H23 1.087
C7: C6 1.471, C8 1.397, C15 1.401
C8: C7 1.397, C9 1.388, H24 1.081
C9: C8 1.388, C10 1.384, H25 1.078
C10: C9 1.384, N11 1.466, C14 1.389
N11: C10 1.466, O12 1.222, O13 1.223
O12: N11 1.222
O13: N11 1.223
C14: C10 1.389, C15 1.383, H26 1.079
C15: C7 1.401, C14 1.383, H27 1.082

Double bonds: C4=C5, C5=C6, N11=O12
Aromatic bonds: C7:C8, C7:C15, C8:C9, C9:C10, C10:C14, C14:C15

Angles: C1–N2–C3 113°, C1–N2–C4 114°, C3–N2–C4 115°, N2–C4–C5 126°, C4–C5–C6 173°, C5–C6–C7 125°, C6–C7–C8 119°, C6–C7–C15 122°, C8–C7–C15 119°, C7–C8–C9 121°, C8–C9–C10 118°, C9–C10–N11 119°, C9–C10–C14 122°, N11–C10–C14 119°, C10–N11–O12 118°, C10–N11–O13 118°, O12–N11–O13 125°, C10–C14–C15 119°, C7–C15–C14 121°

27
CN(C)C=C=Cc1ccc([N+](=O)[O-])cc1
C 0.890 -4.470 -0.481
N 0.853 -3.049 -0.185
C 2.008 -2.328 -0.676
C -0.373 -2.443 -0.455
C -0.545 -1.248 -0.982
C -0.728 -0.003 -1.364
C -0.731 1.155 -0.457
C -0.928 2.435 -0.981
C -0.936 3.552 -0.157
C -0.744 3.369 1.201
N -0.745 4.542 2.081
O -0.561 4.356 3.275
O -0.931 5.636 1.568
C -0.545 2.112 1.758
C -0.541 1.009 0.923
H 0.915 -4.671 -1.559
H 0.012 -4.953 -0.058
H 1.776 -4.908 -0.025
H 2.022 -2.272 -1.772
H 1.997 -1.313 -0.284
H 2.911 -2.829 -0.336
H -1.240 -3.032 -0.179
H -0.885 0.217 -2.417
H -1.076 2.556 -2.045
H -1.086 4.545 -0.548
H -0.399 2.018 2.823
H -0.390 0.019 1.333

## CS(=O)(=O)[C@@H](Cc1ccc(C#N)cc1)C(=O)O

Bonds of each atom but hydrogen, with their lengths:
C1: S2 1.763, H18 1.086, H19 1.086, H20 1.088
S2: C1 1.763, O3 1.433, O4 1.432, C5 1.803
O3: S2 1.433
O4: S2 1.432
C5: S2 1.803, C6 1.530, C15 1.510, H21 1.091
C6: C5 1.530, C7 1.505, H22 1.089, H23 1.089
C7: C6 1.505, C8 1.395, C14 1.396
C8: C7 1.395, C9 1.388, H24 1.082
C9: C8 1.388, C10 1.396, H25 1.079
C10: C9 1.396, C11 1.434, C13 1.397
C11: C10 1.434, N12 1.158
N12: C11 1.158
C13: C10 1.397, C14 1.386, H26 1.080
C14: C7 1.396, C13 1.386, H27 1.083
C15: C5 1.510, O16 1.206, O17 1.334
O16: C15 1.206
O17: C15 1.334, H28 0.966

Double bonds: S2=O3, S2=O4, C15=O16
Triple bond: C11#N12
Aromatic bonds: C7:C8, C7:C14, C8:C9, C9:C10, C10:C13, C13:C14

Angles: C1–S2–O3 108°, C1–S2–O4 108°, C1–S2–C5 105°, O3–S2–O4 121°, O3–S2–C5 106°, O4–S2–C5 107°, S2–C5–C6 112°, S2–C5–C15 110°, C6–C5–C15 112°, C5–C6–C7 111°, C6–C7–C8 121°, C6–C7–C14 120°, C8–C7–C14 119°, C7–C8–C9 121°, C8–C9–C10 120°, C9–C10–C11 120°, C9–C10–C13 120°, C11–C10–C13 120°, C10–C11–N12 180°, C10–C13–C14 120°, C7–C14–C13 121°, C5–C15–O16 124°, C5–C15–O17 112°, O16–C15–O17 124°

28
CS(=O)(=O)[C@@H](Cc1ccc(C#N)cc1)C(=O)O
C 1.484 3.459 -0.673
S -0.031 3.179 0.185
O -1.116 3.504 -0.693
O 0.066 3.782 1.480
C -0.110 1.396 0.441
C -0.027 0.618 -0.874
C -0.354 -0.834 -0.654
C 0.661 -1.772 -0.466
C 0.357 -3.105 -0.226
C -0.978 -3.509 -0.169
C -1.297 -4.886 0.075
N -1.556 -5.998 0.271
C -2.003 -2.578 -0.351
C -1.685 -1.251 -0.591
C 0.967 0.976 1.413
O 2.133 0.882 1.119
O 0.477 0.711 2.625
H 1.422 3.033 -1.670
H 2.304 3.032 -0.103
H 1.573 4.542 -0.730
H -1.090 1.282 0.906
H 0.980 0.711 -1.277
H -0.727 1.066 -1.577
H 1.694 -1.454 -0.509
H 1.142 -3.832 -0.087
H -3.033 -2.900 -0.309
H -2.479 -0.529 -0.740
H 1.226 0.477 3.189

## C=C[C@@H](S/C=C/c1cccs1)N(C)C

Bonds of each atom but hydrogen, with their lengths:
C1: C2 1.332, H15 1.081, H16 1.080
C2: C1 1.332, C3 1.502, H17 1.084
C3: C2 1.502, S4 1.865, N12 1.436, H18 1.093
S4: C3 1.865, C5 1.745
C5: S4 1.745, C6 1.342, H19 1.084
C6: C5 1.342, C7 1.454, H20 1.083
C7: C6 1.454, C8 1.375, S11 1.725
C8: C7 1.375, C9 1.417, H21 1.081
C9: C8 1.417, C10 1.368, H22 1.079
C10: C9 1.368, S11 1.709, H23 1.076
S11: C7 1.725, C10 1.709
N12: C3 1.436, C13 1.456, C14 1.452
C13: N12 1.456, H24 1.089, H25 1.087, H26 1.096
C14: N12 1.452, H27 1.099, H28 1.088, H29 1.088

Double bonds: C1=C2, C5=C6
Aromatic bonds: C7:C8, C7:S11, C8:C9, C9:C10, C10:S11

Angles: C1–C2–C3 125°, C2–C3–S4 110°, C2–C3–N12 114°, S4–C3–N12 116°, C3–S4–C5 102°, S4–C5–C6 123°, C5–C6–C7 124°, C6–C7–C8 130°, C6–C7–S11 119°, C8–C7–S11 110°, C7–C8–C9 113°, C8–C9–C10 113°, C9–C10–S11 111°, C7–S11–C10 93°, C3–N12–C13 115°, C3–N12–C14 112°, C13–N12–C14 110°

29
C=C[C@@H](S/C=C/c1cccs1)N(C)C
C 3.119 0.252 -0.567
C 2.335 -0.813 -0.728
C 1.283 -0.952 -1.791
S -0.201 -1.849 -1.104
C -0.478 -0.992 0.391
C -1.653 -1.018 1.039
C -1.883 -0.374 2.322
C -1.057 0.421 3.081
C -1.663 0.864 4.283
C -2.943 0.405 4.428
S -3.409 -0.567 3.102
N 1.014 0.257 -2.517
C 0.252 1.253 -1.777
C 0.387 -0.004 -3.800
H 3.880 0.261 0.200
H 3.025 1.117 -1.207
H 2.454 -1.680 -0.089
H 1.637 -1.692 -2.513
H 0.377 -0.468 0.803
H -2.488 -1.551 0.601
H -0.049 0.678 2.787
H -1.176 1.497 5.008
H -3.629 0.585 5.237
H 0.260 2.185 -2.340
H 0.705 1.432 -0.805
H -0.789 0.945 -1.623
H -0.617 -0.438 -3.693
H 1.006 -0.686 -4.380
H 0.300 0.932 -4.348